Calculated bond dissociation enthalpies (isolated molecules, 298.15 K, from a machine-learned potential, ±2 kJ/mol)

**OC1CCC(F)CC1**

{"bond": "C-O", "radicals_formed": "hydroxyl radical, [OH] + FC1CC[CH]CC1", "bond_dissociation_enthalpy_kj_per_mol": 402}
{"bond": "C-F", "radicals_formed": "OC1CC[CH]CC1 + fluorine atom, [F]", "bond_dissociation_enthalpy_kj_per_mol": 484}
{"bond": "O-H", "radicals_formed": "[O]C1CCC(F)CC1 + hydrogen atom, [H]", "bond_dissociation_enthalpy_kj_per_mol": 443}
{"bond": "C-H", "radicals_formed": "O[C]1CCC(F)CC1 + hydrogen atom, [H]", "bond_dissociation_enthalpy_kj_per_mol": 395}
{"bond": "C-H", "radicals_formed": "OC1[CH]CC(F)CC1 + hydrogen atom, [H]", "bond_dissociation_enthalpy_kj_per_mol": 419}
{"bond": "C-H", "radicals_formed": "OC1C[CH]C(F)CC1 + hydrogen atom, [H]", "bond_dissociation_enthalpy_kj_per_mol": 420}
{"bond": "C-H", "radicals_formed": "OC1CC[C](F)CC1 + hydrogen atom, [H]", "bond_dissociation_enthalpy_kj_per_mol": 413}

**OCC1CCC(O)CC1**

{"bond": "C-O", "radicals_formed": "hydroxyl radical, [OH] + [CH2]C1CCC(O)CC1", "bond_dissociation_enthalpy_kj_per_mol": 394}
{"bond": "C-C", "radicals_formed": "[CH2]O + OC1CC[CH]CC1", "bond_dissociation_enthalpy_kj_per_mol": 360}
{"bond": "C-O", "radicals_formed": "OCC1CC[CH]CC1 + hydroxyl radical, [OH]", "bond_dissociation_enthalpy_kj_per_mol": 402}
{"bond": "O-H", "radicals_formed": "[O]CC1CCC(O)CC1 + hydrogen atom, [H]", "bond_dissociation_enthalpy_kj_per_mol": 437}
{"bond": "C-H", "radicals_formed": "O[CH]C1CCC(O)CC1 + hydrogen atom, [H]", "bond_dissociation_enthalpy_kj_per_mol": 398}
{"bond": "C-H", "radicals_formed": "OC[C]1CCC(O)CC1 + hydrogen atom, [H]", "bond_dissociation_enthalpy_kj_per_mol": 409}
{"bond": "C-H", "radicals_formed": "OCC1[CH]CC(O)CC1 + hydrogen atom, [H]", "bond_dissociation_enthalpy_kj_per_mol": 415}
{"bond": "C-H", "radicals_formed": "OCC1C[CH]C(O)CC1 + hydrogen atom, [H]", "bond_dissociation_enthalpy_kj_per_mol": 417}
{"bond": "C-H", "radicals_formed": "OCC1CC[C](O)CC1 + hydrogen atom, [H]", "bond_dissociation_enthalpy_kj_per_mol": 394}
{"bond": "O-H", "radicals_formed": "[O]C1CCC(CO)CC1 + hydrogen atom, [H]", "bond_dissociation_enthalpy_kj_per_mol": 443}

**C#CC1CCC(C=C)C1**

{"bond": "C-C", "radicals_formed": "[C]#C + C=CC1C[CH]CC1", "bond_dissociation_enthalpy_kj_per_mol": 508}
{"bond": "C-C", "radicals_formed": "C#CC1C[CH]CC1 + vinyl radical, [CH]=C", "bond_dissociation_enthalpy_kj_per_mol": 406}
{"bond": "C-H", "radicals_formed": "[C]#CC1CCC(C=C)C1 + hydrogen atom, [H]", "bond_dissociation_enthalpy_kj_per_mol": 557}
{"bond": "C-H", "radicals_formed": "C#C[C]1CCC(C=C)C1 + hydrogen atom, [H]", "bond_dissociation_enthalpy_kj_per_mol": 356}
{"bond": "C-H", "radicals_formed": "C#CC1[CH]CC(C=C)C1 + hydrogen atom, [H]", "bond_dissociation_enthalpy_kj_per_mol": 406}
{"bond": "C-H", "radicals_formed": "C#CC1C[CH]C(C=C)C1 + hydrogen atom, [H]", "bond_dissociation_enthalpy_kj_per_mol": 405}
{"bond": "C-H", "radicals_formed": "C#CC1CC[C](C=C)C1 + hydrogen atom, [H]", "bond_dissociation_enthalpy_kj_per_mol": 339}
{"bond": "C-H", "radicals_formed": "C#CC1CCC([C]=C)C1 + hydrogen atom, [H]", "bond_dissociation_enthalpy_kj_per_mol": 451}
{"bond": "C-H", "radicals_formed": "[CH]=CC1CCC(C#C)C1 + hydrogen atom, [H]", "bond_dissociation_enthalpy_kj_per_mol": 465}
{"bond": "C-H", "radicals_formed": "C#CC1[CH]C(C=C)CC1 + hydrogen atom, [H]", "bond_dissociation_enthalpy_kj_per_mol": 409}

**C#CC1CCC(CO)C1**

{"bond": "C-C", "radicals_formed": "[C]#C + OCC1C[CH]CC1", "bond_dissociation_enthalpy_kj_per_mol": 512}
{"bond": "C-C", "radicals_formed": "C#CC1C[CH]CC1 + [CH2]O", "bond_dissociation_enthalpy_kj_per_mol": 350}
{"bond": "C-O", "radicals_formed": "C#CC1CCC([CH2])C1 + hydroxyl radical, [OH]", "bond_dissociation_enthalpy_kj_per_mol": 397}
{"bond": "C-H", "radicals_formed": "[C]#CC1CCC(CO)C1 + hydrogen atom, [H]", "bond_dissociation_enthalpy_kj_per_mol": 557}
{"bond": "C-H", "radicals_formed": "C#C[C]1CCC(CO)C1 + hydrogen atom, [H]", "bond_dissociation_enthalpy_kj_per_mol": 358}
{"bond": "C-H", "radicals_formed": "C#CC1[CH]CC(CO)C1 + hydrogen atom, [H]", "bond_dissociation_enthalpy_kj_per_mol": 410}
{"bond": "C-H", "radicals_formed": "C#CC1C[CH]C(CO)C1 + hydrogen atom, [H]", "bond_dissociation_enthalpy_kj_per_mol": 405}
{"bond": "C-H", "radicals_formed": "C#CC1CC[C](CO)C1 + hydrogen atom, [H]", "bond_dissociation_enthalpy_kj_per_mol": 401}
{"bond": "C-H", "radicals_formed": "C#CC1CCC([CH]O)C1 + hydrogen atom, [H]", "bond_dissociation_enthalpy_kj_per_mol": 392}
{"bond": "O-H", "radicals_formed": "C#CC1CCC(C[O])C1 + hydrogen atom, [H]", "bond_dissociation_enthalpy_kj_per_mol": 439}
{"bond": "C-H", "radicals_formed": "C#CC1[CH]C(CO)CC1 + hydrogen atom, [H]", "bond_dissociation_enthalpy_kj_per_mol": 408}

**C#CC1CCC(OC)C1**

{"bond": "C-C", "radicals_formed": "[C]#C + COC1C[CH]CC1", "bond_dissociation_enthalpy_kj_per_mol": 512}
{"bond": "C-O", "radicals_formed": "C#CC1C[CH]CC1 + methoxy radical, C[O]", "bond_dissociation_enthalpy_kj_per_mol": 353}
{"bond": "C-O", "radicals_formed": "C#CC1CCC([O])C1 + methyl radical, [CH3]", "bond_dissociation_enthalpy_kj_per_mol": 350}
{"bond": "C-H", "radicals_formed": "[C]#CC1CCC(OC)C1 + hydrogen atom, [H]", "bond_dissociation_enthalpy_kj_per_mol": 557}
{"bond": "C-H", "radicals_formed": "C#C[C]1CCC(OC)C1 + hydrogen atom, [H]", "bond_dissociation_enthalpy_kj_per_mol": 356}
{"bond": "C-H", "radicals_formed": "C#CC1[CH]CC(OC)C1 + hydrogen atom, [H]", "bond_dissociation_enthalpy_kj_per_mol": 410}
{"bond": "C-H", "radicals_formed": "C#CC1C[CH]C(OC)C1 + hydrogen atom, [H]", "bond_dissociation_enthalpy_kj_per_mol": 410}
{"bond": "C-H", "radicals_formed": "C#CC1CC[C](OC)C1 + hydrogen atom, [H]", "bond_dissociation_enthalpy_kj_per_mol": 395}
{"bond": "C-H", "radicals_formed": "C#CC1CCC(O[CH2])C1 + hydrogen atom, [H]", "bond_dissociation_enthalpy_kj_per_mol": 399}
{"bond": "C-H", "radicals_formed": "C#CC1[CH]C(OC)CC1 + hydrogen atom, [H]", "bond_dissociation_enthalpy_kj_per_mol": 414}

**C=CC1CCC(C=C)C1**

{"bond": "C-C", "radicals_formed": "vinyl radical, [CH]=C + C=CC1C[CH]CC1", "bond_dissociation_enthalpy_kj_per_mol": 407}
{"bond": "C-H", "radicals_formed": "[CH]=CC1CCC(C=C)C1 + hydrogen atom, [H]", "bond_dissociation_enthalpy_kj_per_mol": 465}
{"bond": "C-H", "radicals_formed": "C=[C]C1CCC(C=C)C1 + hydrogen atom, [H]", "bond_dissociation_enthalpy_kj_per_mol": 452}
{"bond": "C-H", "radicals_formed": "C=C[C]1CCC(C=C)C1 + hydrogen atom, [H]", "bond_dissociation_enthalpy_kj_per_mol": 342}
{"bond": "C-H", "radicals_formed": "C=CC1[CH]CC(C=C)C1 + hydrogen atom, [H]", "bond_dissociation_enthalpy_kj_per_mol": 404}
{"bond": "C-H", "radicals_formed": "C=CC1[CH]C(C=C)CC1 + hydrogen atom, [H]", "bond_dissociation_enthalpy_kj_per_mol": 406}

**C=CC1CCC(O)C1**

{"bond": "C-C", "radicals_formed": "vinyl radical, [CH]=C + OC1C[CH]CC1", "bond_dissociation_enthalpy_kj_per_mol": 408}
{"bond": "C-O", "radicals_formed": "C=CC1C[CH]CC1 + hydroxyl radical, [OH]", "bond_dissociation_enthalpy_kj_per_mol": 389}
{"bond": "C-H", "radicals_formed": "[CH]=CC1CCC(O)C1 + hydrogen atom, [H]", "bond_dissociation_enthalpy_kj_per_mol": 465}
{"bond": "C-H", "radicals_formed": "C=[C]C1CCC(O)C1 + hydrogen atom, [H]", "bond_dissociation_enthalpy_kj_per_mol": 451}
{"bond": "C-H", "radicals_formed": "C=C[C]1CCC(O)C1 + hydrogen atom, [H]", "bond_dissociation_enthalpy_kj_per_mol": 341}
{"bond": "C-H", "radicals_formed": "C=CC1[CH]CC(O)C1 + hydrogen atom, [H]", "bond_dissociation_enthalpy_kj_per_mol": 406}
{"bond": "C-H", "radicals_formed": "C=CC1C[CH]C(O)C1 + hydrogen atom, [H]", "bond_dissociation_enthalpy_kj_per_mol": 406}
{"bond": "C-H", "radicals_formed": "C=CC1CC[C](O)C1 + hydrogen atom, [H]", "bond_dissociation_enthalpy_kj_per_mol": 392}
{"bond": "O-H", "radicals_formed": "C=CC1CCC([O])C1 + hydrogen atom, [H]", "bond_dissociation_enthalpy_kj_per_mol": 437}
{"bond": "C-H", "radicals_formed": "C=CC1[CH]C(O)CC1 + hydrogen atom, [H]", "bond_dissociation_enthalpy_kj_per_mol": 408}

**C=CC1CCC(OC)C1**

{"bond": "C-C", "radicals_formed": "vinyl radical, [CH]=C + COC1C[CH]CC1", "bond_dissociation_enthalpy_kj_per_mol": 410}
{"bond": "C-O", "radicals_formed": "C=CC1C[CH]CC1 + methoxy radical, C[O]", "bond_dissociation_enthalpy_kj_per_mol": 352}
{"bond": "C-O", "radicals_formed": "C=CC1CCC([O])C1 + methyl radical, [CH3]", "bond_dissociation_enthalpy_kj_per_mol": 347}
{"bond": "C-H", "radicals_formed": "[CH]=CC1CCC(OC)C1 + hydrogen atom, [H]", "bond_dissociation_enthalpy_kj_per_mol": 466}
{"bond": "C-H", "radicals_formed": "C=[C]C1CCC(OC)C1 + hydrogen atom, [H]", "bond_dissociation_enthalpy_kj_per_mol": 452}
{"bond": "C-H", "radicals_formed": "C=C[C]1CCC(OC)C1 + hydrogen atom, [H]", "bond_dissociation_enthalpy_kj_per_mol": 342}
{"bond": "C-H", "radicals_formed": "C=CC1[CH]CC(OC)C1 + hydrogen atom, [H]", "bond_dissociation_enthalpy_kj_per_mol": 407}
{"bond": "C-H", "radicals_formed": "C=CC1C[CH]C(OC)C1 + hydrogen atom, [H]", "bond_dissociation_enthalpy_kj_per_mol": 407}
{"bond": "C-H", "radicals_formed": "C=CC1CC[C](OC)C1 + hydrogen atom, [H]", "bond_dissociation_enthalpy_kj_per_mol": 394}
{"bond": "C-H", "radicals_formed": "[CH2]OC1CCC(C=C)C1 + hydrogen atom, [H]", "bond_dissociation_enthalpy_kj_per_mol": 399}
{"bond": "C-H", "radicals_formed": "C=CC1[CH]C(OC)CC1 + hydrogen atom, [H]", "bond_dissociation_enthalpy_kj_per_mol": 409}